**Computed isomers (gas phase, 298.15 K)**

C5H4N2O2S (±0.02 eV)

isomer	enthalpy above the lowest of these (eV)
O=Cc1cc(O)nc(S)n1	0.000
C=Cc1nsnc1C(=O)O	0.225
O=[N+]([O-])c1ncccc1S	3.072
C=Cc1csc([N+](=O)[O-])n1	3.590

C8H13O2P (±0.009 eV)

isomer	enthalpy above the lowest of these (eV)
CP(C)/C=C\[C@H](C=O)[C@H]1CO1	0.000
CP(C)/C=C\[C@H](C=O)[C@@H]1CO1	0.008
CP(C)/C=C/[C@H](C=O)[C@H]1CO1	0.014
CP(C)/C=C/[C@H](C=O)[C@@H]1CO1	0.031

C9H16F2 (±0.02 eV)

isomer	enthalpy above the lowest of these (eV)
CC[C@@H]1CC[C@@H](C(F)F)CC1	0.000
CC(C)[C@H]1CC[C@H](C(F)F)C1	0.156
C[C@H]1CCC[C@@H](C(F)F)CC1	0.264
FC(F)C1CCCCCCC1	0.546